**Bond dissociation enthalpies (calculated, gas phase, 298.15 K, some bonds left out, from a machine-learned potential, ±0.02 eV)**

CSC1CC(C(C)(C)C)CCC1S

bond: radicals formed; bond dissociation enthalpy (eV)
C-S: C[S] + CC(C)(C)C1C[CH]C(S)CC1; 3.112
C-S: methyl radical, [CH3] + CC(C)(C)C1CCC(S)C([S])C1; 3.160
C-S: CSC1[CH]CCC(C(C)(C)C)C1 + sulfanyl radical, [SH]; 3.197
C-C: CSC1C[CH]CCC1S + tert-butyl radical, C[C](C)C; 3.611
C-C: CSC1CC([C](C)C)CCC1S + methyl radical, [CH3]; 3.703
S-H: CSC1CC(C(C)(C)C)CCC1[S] + hydrogen atom, [H]; 3.772
C-H: CS[C]1CC(C(C)(C)C)CCC1S + hydrogen atom, [H]; 3.917
C-H: CSC1CC(C(C)(C)C)CC[C]1S + hydrogen atom, [H]; 4.017
C-H: [CH2]SC1CC(C(C)(C)C)CCC1S + hydrogen atom, [H]; 4.045
C-H: CSC1C[C](C(C)(C)C)CCC1S + hydrogen atom, [H]; 4.218
C-H: CSC1[CH]C(C(C)(C)C)CCC1S + hydrogen atom, [H]; 4.235
C-H: CSC1CC(C(C)(C)C)[CH]CC1S + hydrogen atom, [H]; 4.269
C-H: CSC1CC(C(C)(C)C)C[CH]C1S + hydrogen atom, [H]; 4.271
C-H: [CH2]C(C)(C)C1CCC(S)C(SC)C1 + hydrogen atom, [H]; 4.401

CSC1CC(C(C)C)CCC1Cl

C-S: C[S] + CC(C)C1C[CH]C(Cl)CC1; 3.072
C-S: methyl radical, [CH3] + CC(C)C1CCC(Cl)C([S])C1; 3.182
C-Cl: CSC1[CH]CCC(C(C)C)C1 + chlorine atom, [Cl]; 3.671
C-C: CSC1C[CH]CCC1Cl + isopropyl radical, C[CH]C; 3.722
C-C: C[CH]C1CCC(Cl)C(SC)C1 + methyl radical, [CH3]; 3.780
C-H: CS[C]1CC(C(C)C)CCC1Cl + hydrogen atom, [H]; 3.874
C-H: [CH2]SC1CC(C(C)C)CCC1Cl + hydrogen atom, [H]; 4.051
C-H: CSC1CC(C(C)C)CC[C]1Cl + hydrogen atom, [H]; 4.143
C-H: CSC1CC([C](C)C)CCC1Cl + hydrogen atom, [H]; 4.182
C-H: CSC1C[C](C(C)C)CCC1Cl + hydrogen atom, [H]; 4.193
C-H: CSC1CC(C(C)C)C[CH]C1Cl + hydrogen atom, [H]; 4.243
C-H: CSC1[CH]C(C(C)C)CCC1Cl + hydrogen atom, [H]; 4.257
C-H: CSC1CC(C(C)C)[CH]CC1Cl + hydrogen atom, [H]; 4.303
C-H: [CH2]C(C)C1CCC(Cl)C(SC)C1 + hydrogen atom, [H]; 4.391

CSC1CC(C)CCC1N(C)C

C-S: C[S] + CC1C[CH]C(N(C)C)CC1; 3.108
C-S: methyl radical, [CH3] + CC1CCC(N(C)C)C([S])C1; 3.121
C-N: C[N]C1CCC(C)CC1SC + methyl radical, [CH3]; 3.267
C-N: CSC1[CH]CCC(C)C1 + C[N]C; 3.295
C-C: CSC1C[CH]CCC1N(C)C + methyl radical, [CH3]; 3.875
C-H: CSC1CC(C)CC[C]1N(C)C + hydrogen atom, [H]; 3.908
C-H: [CH2]N(C)C1CCC(C)CC1SC + hydrogen atom, [H]; 3.935
C-H: CS[C]1CC(C)CCC1N(C)C + hydrogen atom, [H]; 3.949
C-H: [CH2]SC1CC(C)CCC1N(C)C + hydrogen atom, [H]; 4.075
C-H: CSC1C[C](C)CCC1N(C)C + hydrogen atom, [H]; 4.231
C-H: CSC1[CH]C(C)CCC1N(C)C + hydrogen atom, [H]; 4.265
C-H: CSC1CC(C)C[CH]C1N(C)C + hydrogen atom, [H]; 4.282
C-H: CSC1CC(C)[CH]CC1N(C)C + hydrogen atom, [H]; 4.309
C-H: [CH2]C1CCC(N(C)C)C(SC)C1 + hydrogen atom, [H]; 4.429

CSC1CC(CO)CCC1NC(C)=O

C-S: methyl radical, [CH3] + CC(=O)NC1CCC(CO)CC1[S]; 3.169
C-S: C[S] + CC(=O)NC1[CH]CC(CO)CC1; 3.189
C-C: CSC1C[CH]CCC1NC(C)=O + [CH2]O; 3.724
C-C: CSC1CC(CO)CCC1N[C]=O + methyl radical, [CH3]; 3.834
C-H: CS[C]1CC(CO)CCC1NC(C)=O + hydrogen atom, [H]; 4.036
C-H: CSC1CC(CO)CC[C]1NC(C)=O + hydrogen atom, [H]; 4.070
C-H: [CH2]SC1CC(CO)CCC1NC(C)=O + hydrogen atom, [H]; 4.091
C-O: [CH2]C1CCC(NC(C)=O)C(SC)C1 + hydroxyl radical, [OH]; 4.095
C-H: CSC1CC([CH]O)CCC1NC(C)=O + hydrogen atom, [H]; 4.152
C-H: CSC1C[C](CO)CCC1NC(C)=O + hydrogen atom, [H]; 4.161
C-N: CSC1[CH]CCC(CO)C1 + CC([NH])=O; 4.176
C-N: CSC1CC(CO)CCC1[NH] + acetyl radical, C[C]=O; 4.241
C-H: CSC1[CH]C(CO)CCC1NC(C)=O + hydrogen atom, [H]; 4.253
C-H: [CH2]C(=O)NC1CCC(CO)CC1SC + hydrogen atom, [H]; 4.267
C-H: CSC1CC(CO)[CH]CC1NC(C)=O + hydrogen atom, [H]; 4.292
C-H: CSC1CC(CO)C[CH]C1NC(C)=O + hydrogen atom, [H]; 4.348
O-H: CSC1CC(C[O])CCC1NC(C)=O + hydrogen atom, [H]; 4.538
N-H: CSC1CC(CO)CCC1[N]C(C)=O + hydrogen atom, [H]; 4.621

CSC1CC(N(C)C)CCC1N(C)C

C-S: methyl radical, [CH3] + CN(C)C1CCC(N(C)C)C([S])C1; 3.138
C-S: C[S] + CN(C)C1[CH]CC(N(C)C)CC1; 3.147
C-N: C[N]C1CCC(N(C)C)CC1SC + methyl radical, [CH3]; 3.289
C-N: CSC1[CH]CCC(N(C)C)C1 + C[N]C; 3.350
C-N: C[N]C1CCC(N(C)C)C(SC)C1 + methyl radical, [CH3]; 3.352
C-N: CSC1C[CH]CCC1N(C)C + C[N]C; 3.388
C-H: CSC1CC(N(C)C)CC[C]1N(C)C + hydrogen atom, [H]; 3.923
C-H: CS[C]1CC(N(C)C)CCC1N(C)C + hydrogen atom, [H]; 3.956
C-H: [CH2]N(C)C1CCC(N(C)C)CC1SC + hydrogen atom, [H]; 3.969
C-H: [CH2]N(C)C1CCC(N(C)C)C(SC)C1 + hydrogen atom, [H]; 3.985
C-H: CSC1C[C](N(C)C)CCC1N(C)C + hydrogen atom, [H]; 4.019
C-H: [CH2]SC1CC(N(C)C)CCC1N(C)C + hydrogen atom, [H]; 4.089
C-H: CSC1[CH]C(N(C)C)CCC1N(C)C + hydrogen atom, [H]; 4.272
C-H: CSC1CC(N(C)C)[CH]CC1N(C)C + hydrogen atom, [H]; 4.275
C-H: CSC1CC(N(C)C)C[CH]C1N(C)C + hydrogen atom, [H]; 4.301

CSC1CCC(C#N)CC1O

C-S: methyl radical, [CH3] + N#CC1CCC([S])C(O)C1; 3.238
C-S: C[S] + N#CC1CC[CH]C(O)C1; 3.262
C-H: CSC1CC[C](C#N)CC1O + hydrogen atom, [H]; 3.963
C-H: CSC1CCC(C#N)C[C]1O + hydrogen atom, [H]; 4.054
C-H: [CH2]SC1CCC(C#N)CC1O + hydrogen atom, [H]; 4.086
C-H: CS[C]1CCC(C#N)CC1O + hydrogen atom, [H]; 4.092
C-O: CSC1[CH]CC(C#N)CC1 + hydroxyl radical, [OH]; 4.237
C-H: CSC1[CH]CC(C#N)CC1O + hydrogen atom, [H]; 4.334
C-H: CSC1C[CH]C(C#N)CC1O + hydrogen atom, [H]; 4.342
C-H: CSC1CCC(C#N)[CH]C1O + hydrogen atom, [H]; 4.423
O-H: CSC1CCC(C#N)CC1[O] + hydrogen atom, [H]; 4.723
C-C: CSC1CC[CH]CC1O + [C]#N; 5.242

CSC1CCC(C(=O)O)C(NC(C)=O)C1

C-S: C[S] + CC(=O)NC1C[CH]CCC1C(=O)O; 3.136
C-S: methyl radical, [CH3] + CC(=O)NC1CC([S])CCC1C(=O)O; 3.215
C-C: CSC1CCC(C(=O)O)C(N[C]=O)C1 + methyl radical, [CH3]; 3.862
C-H: CSC1CC[C](C(=O)O)C(NC(C)=O)C1 + hydrogen atom, [H]; 4.000
C-H: CS[C]1CCC(C(=O)O)C(NC(C)=O)C1 + hydrogen atom, [H]; 4.004
C-C: CSC1CC[CH]C(NC(C)=O)C1 + O=[C]O; 4.008
C-H: [CH2]SC1CCC(C(=O)O)C(NC(C)=O)C1 + hydrogen atom, [H]; 4.074
C-H: CSC1CCC(C(=O)O)[C](NC(C)=O)C1 + hydrogen atom, [H]; 4.143
C-N: CSC1C[CH]C(C(=O)O)CC1 + CC([NH])=O; 4.229
C-N: CSC1CCC(C(=O)O)C([NH])C1 + acetyl radical, C[C]=O; 4.234
C-H: [CH2]C(=O)NC1CC(SC)CCC1C(=O)O + hydrogen atom, [H]; 4.307
C-H: CSC1[CH]C(NC(C)=O)C(C(=O)O)CC1 + hydrogen atom, [H]; 4.308
C-H: CSC1[CH]CC(C(=O)O)C(NC(C)=O)C1 + hydrogen atom, [H]; 4.338
C-H: CSC1C[CH]C(C(=O)O)C(NC(C)=O)C1 + hydrogen atom, [H]; 4.341
N-H: CSC1CCC(C(=O)O)C([N]C(C)=O)C1 + hydrogen atom, [H]; 4.622
C-O: CSC1CCC([C]=O)C(NC(C)=O)C1 + hydroxyl radical, [OH]; 4.750
O-H: CSC1CCC(C([O])=O)C(NC(C)=O)C1 + hydrogen atom, [H]; 4.763

CSC1CCC(C(C)(C)C)CC1NC(C)=O

C-S: methyl radical, [CH3] + CC(=O)NC1CC(C(C)(C)C)CCC1[S]; 3.170
C-S: C[S] + CC(=O)NC1[CH]CCC(C(C)(C)C)C1; 3.206
C-C: CSC1CC[CH]CC1NC(C)=O + tert-butyl radical, C[C](C)C; 3.639
C-C: CSC1CCC([C](C)C)CC1NC(C)=O + methyl radical, [CH3]; 3.721
C-C: CSC1CCC(C(C)(C)C)CC1N[C]=O + methyl radical, [CH3]; 3.831
C-H: CSC1CCC(C(C)(C)C)C[C]1NC(C)=O + hydrogen atom, [H]; 4.055
C-H: [CH2]SC1CCC(C(C)(C)C)CC1NC(C)=O + hydrogen atom, [H]; 4.075
C-H: CSC1CC[C](C(C)(C)C)CC1NC(C)=O + hydrogen atom, [H]; 4.209
C-N: CSC1[CH]CC(C(C)(C)C)CC1 + CC([NH])=O; 4.209
C-N: CSC1CCC(C(C)(C)C)CC1[NH] + acetyl radical, C[C]=O; 4.219
C-H: CSC1[CH]CC(C(C)(C)C)CC1NC(C)=O + hydrogen atom, [H]; 4.244
C-H: CSC1C[CH]C(C(C)(C)C)CC1NC(C)=O + hydrogen atom, [H]; 4.273
C-H: [CH2]C(=O)NC1CC(C(C)(C)C)CCC1SC + hydrogen atom, [H]; 4.300
C-H: CSC1CCC(C(C)(C)C)[CH]C1NC(C)=O + hydrogen atom, [H]; 4.301
C-H: [CH2]C(C)(C)C1CCC(SC)C(NC(C)=O)C1 + hydrogen atom, [H]; 4.408
N-H: CSC1CCC(C(C)(C)C)CC1[N]C(C)=O + hydrogen atom, [H]; 4.621